Bond strengths (computed, gas phase, 298.15 K, ±0.6 kcal/mol):

COP(=O)(OC)c1cccc(CC(=O)O)c1:

bond: radicals formed; bond dissociation enthalpy (kcal/mol)
C-C: [CH2]c1cccc(P(=O)(OC)OC)c1 + O=[C]O; 79.9
C-H: COP(=O)(OC)c1cccc([CH]C(=O)O)c1 + [H] (hydrogen atom); 84.9
C-O: [CH3] (methyl radical) + COP([O])(=O)c1cccc(CC(=O)O)c1; 91.1
C-C: COP(=O)(OC)c1c[c]ccc1 + [CH2]C(=O)O; 98.5
C-H: [CH2]OP(=O)(OC)c1cccc(CC(=O)O)c1 + [H] (hydrogen atom); 99.7
C-P: CO[P](=O)OC + O=C(O)Cc1c[c]ccc1; 103.9
C-O: COP(=O)(OC)c1cccc(C[C]=O)c1 + [OH] (hydroxyl radical); 109.0
O-H: COP(=O)(OC)c1cccc(CC([O])=O)c1 + [H] (hydrogen atom); 109.4
O-P: C[O] (methoxy radical) + CO[P](=O)c1cccc(CC(=O)O)c1; 109.8
C-H: COP(=O)(OC)c1cc[c]c(CC(=O)O)c1 + [H] (hydrogen atom); 112.7
C-H: COP(=O)(OC)c1c[c]cc(CC(=O)O)c1 + [H] (hydrogen atom); 113.0
C-H: COP(=O)(OC)c1[c]c(CC(=O)O)ccc1 + [H] (hydrogen atom); 113.4
C-H: COP(=O)(OC)c1[c]ccc(CC(=O)O)c1 + [H] (hydrogen atom); 113.7

COP(=O)(OC)c1cccc(CCN)c1:

C-C: [CH2]c1cccc(P(=O)(OC)OC)c1 + [CH2]N; 71.3
C-N: [CH2]Cc1cccc(P(=O)(OC)OC)c1 + [NH2] (amino radical); 86.8
C-H: COP(=O)(OC)c1cccc([CH]CN)c1 + [H] (hydrogen atom); 89.6
C-O: [CH3] (methyl radical) + COP([O])(=O)c1cccc(CCN)c1; 90.5
C-H: COP(=O)(OC)c1cccc(C[CH]N)c1 + [H] (hydrogen atom); 91.9
C-H: [CH2]OP(=O)(OC)c1cccc(CCN)c1 + [H] (hydrogen atom); 99.1
N-H: COP(=O)(OC)c1cccc(CC[NH])c1 + [H] (hydrogen atom); 100.2
C-P: CO[P](=O)OC + NCCc1c[c]ccc1; 103.5
C-C: COP(=O)(OC)c1c[c]ccc1 + [CH2]CN; 104.3
O-P: C[O] (methoxy radical) + CO[P](=O)c1cccc(CCN)c1; 109.3
C-H: COP(=O)(OC)c1cc[c]c(CCN)c1 + [H] (hydrogen atom); 112.4
C-H: COP(=O)(OC)c1c[c]cc(CCN)c1 + [H] (hydrogen atom); 112.7
C-H: COP(=O)(OC)c1[c]c(CCN)ccc1 + [H] (hydrogen atom); 112.9
C-H: COP(=O)(OC)c1[c]ccc(CCN)c1 + [H] (hydrogen atom); 113.8